## Tautomeric equilibria (computed, gas phase, 298.15 K, ±0.6 kcal/mol)

tautomer A	tautomer B	ΔH (A to B) (kcal/mol)	ΔG (A to B) (kcal/mol)
C=C(O)OCNC(=O)COS(C)(=O)=O	CC(=O)OCNC(=O)COS(C)(=O)=O	-29.5	-30.3
CC(=O)OCNC(O)=COS(C)(=O)=O	CC(=O)OCNC(=O)COS(C)(=O)=O	-24.7	-23.7
CC(=O)OCN=C(O)COS(C)(=O)=O	CC(=O)OCNC(=O)COS(C)(=O)=O	-16.3	-15.6
C=C(O)OCN=C(O)COS(C)(=O)=O	CC(=O)OCNC(=O)COS(C)(=O)=O	-42.2	-42.4
C=NC(O)=CCC(=C)O	C=NC(=O)CCC(C)=O	-25.2	-26.6
C=NC(=O)CC=C(C)O	C=NC(=O)CCC(C)=O	-10.2	-11.1
C=NC(O)=CCC(C)=O	C=NC(=O)CCC(C)=O	-11.8	-13.0
C=NC(=O)CCC(=C)O	C=NC(=O)CCC(C)=O	-12.6	-13.5
OC(=NC(S)Cc1ccccc1)c1ccccc1	O=C(NC(S)Cc1ccccc1)c1ccccc1	-11.8	-12.4
C=CC1CCCCC1=[N+]([O-])O	C=CC1CCCCC1[N+](=O)[O-]	-13.7	-13.8